Proton affinities, calculated (isolated molecules, 298.15 K, machine-learned potential, ±1.9 kJ/mol)

**c1ncc(C2CO2)s1**

ion formed: atom, proton affinity (kJ/mol)
c1[nH+]cc(C2CO2)s1: N, 909

**CS(=O)CC=NO**

CS(=[OH+])CC=NO: O, 892
CS(=O)CC=[NH+]O: N, 883

**O=C1C=C(Cl)C(=O)O1**

O=C1OC(=[OH+])C=C1Cl: O, 755
O=C1C=C(Cl)C(=[OH+])O1: O, 750

**O=C(O)C=C(O)CCl**

OC(=[OH+])C=C(O)CCl: O, 830

**C#CNC(=O)O**

C#CNC(O)=[OH+]: O, 812
C#CNC(=O)[OH2+]: O, 689

**CCC(=O)C=CCCO**

CCC(=[OH+])C=CCCO: O, 871

**CC(=O)c1cnnnc1**

CC(=O)c1cn[nH+]nc1: N, 870
CC(=O)c1cnn[nH+]c1: N, 859
CC(=[OH+])c1cnnnc1: O, 760